Electron affinities of radicals, calculated (isolated molecules, 298.15 K, ±2 kJ/mol):

| radical | anion | electron affinity (kJ/mol) |
| --- | --- | --- |
| c1ccc2nc3c(cc2c1)CCC[N]3 | c1ccc2nc3c(cc2c1)CCC[N-]3 | 206 |
| c1ccc2oc([N]Cc3cnoc3)nc2c1 | c1ccc2oc([N-]Cc3cnoc3)nc2c1 | 276 |
| c1ccc2c(c1)=N[N]N=2 | c1ccc2n[n-]nc2c1 | 343 |